Geometry (computed, gas phase, Å, at the energy minimum)

C=C[C@H](O)[C@H]1C[C@@H](SCOCC)[C@H](C(=O)C2(N)CCC2)[C@H](CC)O1, C18H31NO4S

55
C=C[C@H](O)[C@H]1C[C@@H](SCOCC)[C@H](C(=O)C2(N)CCC2)[C@H](CC)O1
C -3.8998 -2.8804 -2.7652
C -2.5724 -2.7888 -2.7325
C -1.8219 -1.5544 -3.1145
O -0.7146 -1.9406 -3.9108
C -1.3454 -0.7706 -1.8923
C -0.4925 -1.5803 -0.9318
C 0.0693 -0.6832 0.1616
S 1.2242 -1.6176 1.2197
C 0.3066 -1.5144 2.7838
O -0.9546 -2.1167 2.7435
C -0.9051 -3.5357 2.7162
C -2.3133 -4.0473 2.5434
C 0.7688 0.5340 -0.4379
C 1.2140 1.4810 0.6625
O 0.5759 1.5810 1.6911
C 2.4909 2.2821 0.4851
N 2.8673 2.3919 -0.9184
C 3.6308 1.8404 1.4600
C 3.9212 3.3298 1.7403
C 2.5209 3.6617 1.1800
C -0.1379 1.2548 -1.4652
C -1.3010 2.0409 -0.8526
C -0.9497 3.5063 -0.6201
O -0.5872 0.3072 -2.4317
H -4.5093 -2.0548 -3.1090
H -4.4111 -3.7790 -2.4530
H -1.9686 -3.6272 -2.4063
H -2.4813 -0.8894 -3.6830
H -0.1632 -1.1558 -3.9933
H -2.2301 -0.3836 -1.3724
H 0.3200 -2.0495 -1.4907
H -1.0871 -2.3717 -0.4741
H -0.7349 -0.3566 0.8209
H 0.9548 -1.9769 3.5345
H 0.1498 -0.4644 3.0154
H -0.2644 -3.8641 1.8933
H -0.4657 -3.8970 3.6526
H -2.9505 -3.6967 3.3527
H -2.3199 -5.1364 2.5418
H -2.7307 -3.6972 1.6006
H 1.6446 0.1924 -0.9947
H 3.3683 1.5677 -1.2273
H 3.4960 3.1741 -1.0448
H 4.4170 1.2314 1.0174
H 3.2201 1.3355 2.3324
H 4.1205 3.6095 2.7711
H 4.7202 3.7184 1.1115
H 1.7697 3.7001 1.9650
H 2.4137 4.5216 0.5202
H 0.4875 1.9419 -2.0329
H -2.1313 1.9836 -1.5583
H -1.6367 1.5902 0.0825
H -0.1204 3.6231 0.0755
H -1.8006 4.0434 -0.2039
H -0.6706 3.9865 -1.5581

Rotational constants (GHz): 0.268, 0.160, 0.118

C=C[C@H](O)[C@H]1C[C@@H](SCOCC)[C@@H](C(=O)C2(N)CCC2)[C@@H](CC)O1, C18H31NO4S

55
C=C[C@H](O)[C@H]1C[C@@H](SCOCC)[C@@H](C(=O)C2(N)CCC2)[C@@H](CC)O1
C 5.5967 -1.3266 -0.0932
C 4.4792 -0.6306 -0.2959
C 3.3450 -0.5460 0.6823
O 3.4979 -1.4196 1.7857
C 2.0003 -0.7969 -0.0031
C 0.8395 -0.6647 0.9680
C -0.4741 -0.8351 0.2207
S -1.9303 -0.6454 1.2975
C -2.0335 -2.3306 1.9691
O -0.9268 -2.7597 2.7014
C -0.7666 -2.0915 3.9473
C 0.4891 -2.6191 4.5952
C -0.5648 0.1405 -0.9676
C -0.8075 1.5613 -0.4705
O 0.0764 2.1915 0.0751
C -2.1709 2.2373 -0.6294
N -2.5973 2.8751 0.6082
C -3.3870 1.5483 -1.2884
C -3.6730 2.8666 -2.0417
C -2.2139 3.2900 -1.7707
C 0.7126 -0.0078 -1.8165
C 0.7998 0.9712 -2.9718
C -0.2900 0.7641 -4.0150
O 1.8933 0.1429 -1.0564
H 6.3721 -1.3597 -0.8442
H 5.7762 -1.8591 0.8307
H 4.3343 -0.0809 -1.2164
H 3.3062 0.4618 1.1031
H 3.7037 -2.2912 1.4362
H 2.0100 -1.8147 -0.4297
H 0.8763 0.3229 1.4300
H 0.9231 -1.4210 1.7436
H -0.5301 -1.8496 -0.1876
H -2.9482 -2.3338 2.5708
H -2.1407 -3.0245 1.1385
H -1.6478 -2.2816 4.5700
H -0.6981 -1.0140 3.7775
H 0.6358 -2.1458 5.5647
H 1.3570 -2.4041 3.9735
H 0.4207 -3.6956 4.7400
H -1.4061 -0.1723 -1.5834
H -1.8213 3.4212 0.9667
H -2.7886 2.1596 1.3019
H -3.1000 0.7586 -1.9798
H -4.1421 1.1681 -0.6045
H -4.3740 3.4924 -1.4982
H -3.9807 2.7855 -3.0812
H -2.0166 4.3128 -1.4589
H -1.5529 3.0238 -2.5955
H 0.6891 -1.0330 -2.2223
H 1.7798 0.8378 -3.4309
H 0.7765 1.9875 -2.5746
H -0.1619 1.4553 -4.8462
H -0.2580 -0.2494 -4.4166
H -1.2876 0.9278 -3.6073

Rotational constants (GHz): 0.254, 0.174, 0.118